Computed bond strengths (isolated molecules, 298.15 K, from a machine-learned potential, ±0.5 kcal/mol):

CSc1coc(O)n1

bond,radicals formed,bond dissociation enthalpy (kcal/mol)
C-S,methyl radical ([CH3]) + Oc1nc([S])co1,65.2
O-H,CSc1coc([O])n1 + hydrogen atom ([H]),73.2
C-S,C[S] + Oc1n[c]co1,92.8
C-H,[CH2]Sc1coc(O)n1 + hydrogen atom ([H]),95.5
C-H,CSc1[c]oc(O)n1 + hydrogen atom ([H]),120.4
C-O,CSc1co[c]n1 + hydroxyl radical ([OH]),121.3

O=CC(C[N+](=O)[O-])C1CCC1

bond,radicals formed,bond dissociation enthalpy (kcal/mol)
C-N,[CH2]C(C=O)C1CCC1 + O=[N+][O-],61.6
C-C,O=C[CH]C1CCC1 + [CH2][N+](=O)[O-],79.6
C-C,formyl radical ([CH]=O) + O=[N+]([O-])C[CH]C1CCC1,80.9
C-C,O=C[CH]C[N+](=O)[O-] + [CH]1CCC1,83.8
C-H,O=[C]C(C[N+](=O)[O-])C1CCC1 + hydrogen atom ([H]),90.1
C-H,O=C[C](C[N+](=O)[O-])C1CCC1 + hydrogen atom ([H]),90.4
C-H,O=CC(C[N+](=O)[O-])[C]1CCC1 + hydrogen atom ([H]),98.2
C-H,O=CC([CH][N+](=O)[O-])C1CCC1 + hydrogen atom ([H]),98.7
C-H,O=CC(C[N+](=O)[O-])C1[CH]CC1 + hydrogen atom ([H]),100.5
C-H,O=CC(C[N+](=O)[O-])C1C[CH]C1 + hydrogen atom ([H]),100.6

CC(CCC(C)(C)C)S(C)(=O)=O

bond,radicals formed,bond dissociation enthalpy (kcal/mol)
C-S,CC(CCC(C)(C)C)[S](=O)=O + methyl radical ([CH3]),70.1
C-S,C[CH]CCC(C)(C)C + C[S](=O)=O,71.4
C-C,[CH2]CC(C)S(C)(=O)=O + tert-butyl radical (C[C](C)C),86.1
C-C,C[C](C)CCC(C)S(C)(=O)=O + methyl radical ([CH3]),86.3
C-C,[CH2]C(C)S(C)(=O)=O + [CH2]C(C)(C)C,88.0
C-C,C[CH]S(C)(=O)=O + [CH2]CC(C)(C)C,88.9
C-C,methyl radical ([CH3]) + CC(C)(C)CC[CH]S(C)(=O)=O,89.7
C-H,C[C](CCC(C)(C)C)S(C)(=O)=O + hydrogen atom ([H]),96.2
C-H,CC([CH]CC(C)(C)C)S(C)(=O)=O + hydrogen atom ([H]),96.6
C-H,CC(C[CH]C(C)(C)C)S(C)(=O)=O + hydrogen atom ([H]),99.1
C-H,[CH2]C(CCC(C)(C)C)S(C)(=O)=O + hydrogen atom ([H]),100.5
C-H,[CH2]C(C)(C)CCC(C)S(C)(=O)=O + hydrogen atom ([H]),102.4
C-H,[CH2]S(=O)(=O)C(C)CCC(C)(C)C + hydrogen atom ([H]),104.7